## Computed geometry (isolated molecules, Å, at the energy minimum)

35
C15H20
H 1.3373 -1.6353 1.7704
H -0.6520 2.4319 -4.2578
C -0.0241 -2.7711 0.5977
H 0.0102 4.7804 -0.7400
H -1.6420 -1.1445 2.1229
C -0.7005 1.4659 -1.0006
C 1.3200 -0.7301 -0.8295
C -0.5825 2.5125 -3.1820
H 2.2276 -2.2027 -1.9994
C 0.4751 -0.3203 0.3471
H -0.9187 0.1136 4.1800
C -0.8759 0.2514 -0.1304
H -0.3502 2.7817 0.6570
H -0.6012 -2.0930 3.1523
H -1.4785 0.5265 0.7363
H -1.4231 -0.5170 -0.6789
H -0.1352 4.6134 -3.2072
C -0.2919 3.7377 -2.5935
C -0.6177 -1.2188 2.4970
H 0.7359 -3.9475 -1.0514
H 0.7610 -0.0291 3.6671
C -0.2689 0.0202 3.3110
H 1.9160 -3.6226 0.1928
C 1.0863 -3.1751 -0.3639
C 0.3389 -1.4875 1.3391
H -0.2146 -3.5730 1.3137
C -0.2083 3.8305 -1.2078
H -0.9530 -2.6187 0.0413
C -0.7847 1.3866 -2.3897
H -0.3705 0.9330 2.7241
C 1.5959 -1.9985 -1.1427
H 0.9962 0.4987 0.8539
H -1.0064 0.4337 -2.8530
H 1.7111 0.0642 -1.4541
C -0.4114 2.7028 -0.4218
SMILES: CC[C@H]1CCC=C[C@H]1Cc1ccccc1

19
C7H8Br2N2
Br -1.4341 -1.7088 -2.2197
H 1.1951 -1.4446 -1.7396
H 0.3412 1.2397 1.4383
H 2.3791 -0.7841 -0.5938
H 0.1103 -1.0064 2.2667
C -0.3151 -0.0677 -0.1443
C -1.2078 -0.1056 -1.2368
Br -1.1122 3.7902 1.1533
C 1.5455 -1.4873 -0.7142
C -0.3008 1.1252 0.5786
N 0.4608 -1.1787 0.2134
H 1.3412 -2.1810 1.7917
C -1.1167 2.1756 0.1819
C -1.9267 2.0400 -0.9295
H 1.9053 -2.4951 -0.5146
H -2.5689 2.8412 -1.2646
H 1.7298 -0.4569 1.7718
C 0.9360 -1.1928 1.5839
N -1.9620 0.8972 -1.6224
SMILES: CN(C)c1cc(Br)cnc1Br

23
C7H12O3S
H -0.8481 0.4409 -1.9789
O 0.5756 -0.8063 -1.1608
O -1.3742 0.2303 3.7576
H 0.0987 -2.3104 -2.5035
S -0.3724 0.2449 2.7325
C -0.2546 1.6647 0.4745
O 0.9496 0.7171 3.0092
H 0.9034 2.2114 -2.4799
H 0.1973 -2.7587 -0.7882
H 0.4621 -0.0470 -3.0692
H 1.0487 3.1038 -0.1557
H 0.1716 -1.9999 2.8737
C 0.6021 2.1427 -0.3858
C -1.0486 1.1773 1.3897
C -0.1240 -1.9872 -1.4825
H 0.4562 -1.3428 1.2253
C 1.0129 1.4831 -1.6736
C 0.2299 0.2437 -2.0383
H -1.2103 -1.7340 1.7716
H -2.1195 1.3222 1.4215
C -0.2258 -1.3838 2.0700
H 2.0743 1.2314 -1.6212
H -1.2050 -1.8436 -1.3878
SMILES: COCCC=C=CS(C)(=O)=O

21
C8H7F3O2S
S 2.1236 0.9158 -1.1874
O 2.2181 0.3912 -2.5166
H 1.5882 0.4273 1.5731
F -3.5944 -1.7837 0.8552
H 0.6746 2.6292 -1.9094
H -2.1105 -1.5078 -1.0943
H -0.3281 -0.6905 2.7138
C 0.7741 0.1029 -0.3813
C -1.3294 -1.1513 0.8726
H -0.1940 -0.3857 -2.2288
F -2.6987 -1.3761 2.7723
C 1.5767 2.5913 -1.3056
C 0.7643 0.0184 1.0064
C -1.3071 -1.0760 -0.5164
F -2.1892 -3.1730 1.7051
H 1.4046 2.9817 -0.3066
O 3.2466 0.8827 -0.2994
C -2.4593 -1.8703 1.5545
H 2.3854 3.1321 -1.7927
C -0.2466 -0.4435 -1.1513
C -0.2986 -0.6147 1.6370
SMILES: CS(=O)(=O)c1ccc(C(F)(F)F)cc1

31
C13H13NO4
C -0.6859 -0.7561 -0.6699
C -2.5888 1.4645 0.1097
H 4.0371 1.2498 2.0319
C -3.0362 0.6165 1.2640
H 1.7526 1.7349 1.1814
H -5.3413 -0.2246 -2.8071
H -4.0888 1.7682 -2.1694
C 3.4782 -1.6034 0.2823
H -3.8342 -0.0566 0.9539
H -0.4549 -1.8110 -0.6237
C 1.5574 -0.1302 0.1354
H -4.0142 -1.3002 -2.0893
C -2.3914 0.7627 -1.2418
H 1.7287 -2.0401 -0.8498
O -1.9585 -0.5762 -1.0912
C 2.2361 0.8005 0.9306
C -4.3932 -0.3111 -2.2983
O 5.9627 -2.0173 1.2747
H -0.0711 1.2334 -0.3164
H 3.9885 -2.5203 0.0334
N 5.4540 -0.9507 1.5897
H -2.2010 0.0011 1.5997
C 3.5103 0.5416 1.4123
C -3.7084 0.7769 -1.9576
C 4.1090 -0.6642 1.0851
H -3.3647 1.2593 2.0743
O 5.9865 -0.1072 2.2967
H -1.6537 1.3396 -1.8060
C 0.2010 0.1864 -0.3202
O -2.4237 2.6605 0.1803
C 2.2078 -1.3267 -0.1946
SMILES: C=C[C@H](O/C=C/c1ccc([N+](=O)[O-])cc1)C(C)=O

31
C13H13NO4
C 2.8309 2.2002 0.0682
H 3.8090 2.6582 0.1430
H -2.8496 -0.0143 -2.6686
H -0.6302 0.6053 -2.9721
H -0.1598 -0.6837 0.5986
H 1.6109 1.0147 -2.4154
H 3.4341 0.6099 -1.2357
O 1.5388 0.2232 -0.5057
H -4.7057 -0.9806 -1.3332
C -0.3291 0.3114 -1.9759
H 2.1856 -1.6008 1.2611
C -3.4484 -1.3551 0.3550
H 1.7780 3.9220 0.6370
O -5.6484 -1.9815 0.6231
H 1.9216 -0.1170 2.1599
C 0.9579 0.5488 -1.6873
C 2.6926 -0.7789 1.7654
C 1.7235 2.8843 0.3441
C -1.1464 -0.7412 0.1701
H 0.7451 2.4296 0.2776
O -4.2858 -2.3162 2.2735
C -1.3676 -0.2743 -1.1351
C 3.5492 -0.0370 0.7823
C -2.6636 -0.3696 -1.6643
C 2.8454 0.7494 -0.3245
O 4.7550 0.0094 0.8437
C -2.1832 -1.2805 0.9162
N -4.5430 -1.9272 1.1430
C -3.7082 -0.9057 -0.9305
H -2.0249 -1.6438 1.9193
H 3.3166 -1.1590 2.5673
SMILES: C=C[C@H](O/C=C\c1ccc([N+](=O)[O-])cc1)C(C)=O